Calculated positions (Å), relaxed molecules. Atoms in the order of the SMILES, hydrogens last

# C=CC[C@@H]1C=CCC[C@@H]1OC(C)=O

Double bonds: C1=C2, C5=C6, C11=O13

Angles: C1–C2–C3 125°, C2–C3–C4 112°, C3–C4–C5 111°, C3–C4–C9 113°, C5–C4–C9 112°, C4–C5–C6 124°, C5–C6–C7 123°, C6–C7–C8 111°, C7–C8–C9 111°, C4–C9–C8 111°, C4–C9–O10 107°, C8–C9–O10 110°, C9–O10–C11 116°, O10–C11–C12 110°, O10–C11–O13 125°, C12–C11–O13 125°

29
C=CC[C@@H]1C=CCC[C@@H]1OC(C)=O
C -1.04 -2.87 1.17
C -1.28 -2.42 -0.06
C -0.25 -1.82 -0.97
C -0.56 -0.36 -1.32
C 0.45 0.18 -2.29
C 0.96 1.41 -2.22
C 0.57 2.41 -1.17
C -0.72 1.99 -0.47
C -0.68 0.52 -0.09
O 0.48 0.26 0.74
C 0.33 0.51 2.05
C 1.59 0.15 2.79
O -0.67 0.96 2.55
H -0.04 -2.83 1.59
H -1.82 -3.28 1.79
H -2.29 -2.47 -0.45
H 0.73 -1.88 -0.50
H -0.21 -2.39 -1.90
H -1.55 -0.34 -1.80
H 0.78 -0.49 -3.08
H 1.71 1.72 -2.95
H 0.44 3.39 -1.62
H 1.38 2.50 -0.45
H -0.89 2.60 0.43
H -1.57 2.14 -1.13
H -1.56 0.25 0.49
H 1.80 -0.91 2.65
H 2.43 0.71 2.39
H 1.46 0.37 3.85

# CC(=O)OCC1CC1

Double bond: C2=O3

Angles: C1–C2–O3 125°, C1–C2–O4 111°, O3–C2–O4 124°, C2–O4–C5 117°, O4–C5–C6 111°, C5–C6–C7 120°, C5–C6–C8 118°, C7–C6–C8 60°, C6–C7–C8 60°, C6–C8–C7 60°

18
CC(=O)OCC1CC1
C -1.87 -0.17 -2.44
C -1.41 -0.28 -1.02
O -1.52 -1.26 -0.33
O -0.85 0.88 -0.61
C -0.31 0.90 0.72
C 1.14 0.56 0.72
C 1.57 -0.88 0.75
C 1.73 -0.02 1.98
H -1.00 -0.05 -3.09
H -2.50 0.70 -2.57
H -2.41 -1.07 -2.72
H -0.49 1.91 1.08
H -0.87 0.19 1.34
H 1.77 1.25 0.17
H 2.46 -1.14 0.20
H 0.78 -1.62 0.75
H 2.72 0.29 2.26
H 1.06 -0.20 2.80

# CC(C)CC[C@@H](S)Cl

Angles: C1–C2–C3 110°, C1–C2–C4 112°, C3–C2–C4 110°, C2–C4–C5 114°, C4–C5–C6 113°, C5–C6–S7 113°, C5–C6–Cl8 110°, S7–C6–Cl8 112°

21
CC(C)CC[C@@H](S)Cl
C -0.94 -0.56 -1.76
C -0.59 0.70 -0.97
C -0.09 1.79 -1.91
C 0.44 0.43 0.12
C -0.03 -0.57 1.17
C 0.90 -0.67 2.37
S 0.24 -1.68 3.70
Cl 2.53 -1.23 1.85
H -1.39 -1.33 -1.14
H -0.04 -0.97 -2.22
H -1.64 -0.33 -2.56
H -1.51 1.06 -0.49
H 0.15 2.71 -1.36
H -0.83 2.03 -2.67
H 0.82 1.46 -2.41
H 1.36 0.07 -0.35
H 0.69 1.37 0.61
H -0.13 -1.57 0.74
H -1.01 -0.28 1.54
H 1.06 0.31 2.81
H 0.01 -2.76 2.94